A distorted molecule, calculated positions (Å), displacements from the relaxed shape (Å), forces (meV/Å, ±9) and work on the way back, half of force times distance (meV). Atoms in the order of the SMILES, hydrogens last

## O=C1N[C@H](CCl)[C@H]1C(F)(F)F

atom x y z dx dy dz Fx Fy Fz work
O1 0.740 0.073 -2.798 -0.087 0.078 -0.106 969 -586 4033 279
C2 0.729 -0.081 -1.566 0.181 0.096 -0.025 -3578 2253 -4944 154
N3 0.945 -0.989 -0.662 0.125 0.174 -0.026 4031 -8688 -2529 471
C4 0.268 -0.576 0.385 0.111 -0.051 -0.114 -2437 4511 9661 801
C5 -1.003 -1.278 1.149 -0.018 0.031 0.059 5830 -3572 -6486 299
Cl6 -0.342 -2.799 1.794 0.022 -0.014 -0.078 -404 108 228 14
C7 -0.232 0.696 -0.279 0.026 0.088 0.194 -9323 -18238 -7486 1650
C8 0.115 1.842 -0.239 -0.142 -0.135 -0.102 7802 18830 2369 1946
F9 -0.099 2.978 -1.141 -0.091 0.129 -0.036 100 -3659 546 250
F10 1.476 1.782 -0.042 -0.104 -0.191 -0.102 1391 1046 -846 129
F11 -0.261 2.405 0.876 0.048 -0.027 -0.114 -1685 1799 2788 224
H12 1.375 -2.057 -0.697 -0.018 -0.069 -0.002 -1161 3759 -419 119
H13 0.930 -0.362 1.289 0.081 -0.158 0.012 -429 -6 -1122 24
H14 -1.530 -1.485 0.261 0.154 0.139 -0.059 -1374 -1123 -834 159
H15 -1.624 -0.822 1.728 -0.124 -0.093 -0.122 -2739 3429 4141 242
H16 -1.425 0.599 -0.624 -0.101 -0.069 0.059 3010 138 902 130

Sum of the work: 6891 meV. Energy above the relaxed shape: 6589 meV